# Computed proton affinities of O=Cc1cocc1Br (isolated molecules, 298.15 K, ±1.9 kJ/mol)

ion formed: atom | proton affinity (kJ/mol)
- [OH+]=Cc1cocc1Br: O | 833